Bridge cut from zinc oxide, Zn13O13, computed:

Root-mean-square spreads of the atoms along three axes (Å): as cut 5.1 × 2.3 × 0.8, relaxed 7.4 × 2.9 × 0.4

Energy released: 20.0 eV, ±2%

As cut (Å):
O (-7.95, 1.13, 1.14); O (-8.00, 1.14, 5.71); Zn (-6.81, 0.01, 2.28); Zn (-6.82, -0.01, 6.83); Zn (-6.84, 2.25, 4.56); O (-5.70, 1.10, 3.42); O (-5.68, 1.12, 7.96); Zn (-4.51, 2.27, 6.83); O (-3.40, 1.14, 5.71); Zn (-2.31, -0.01, 6.79); O (-1.12, 1.13, 3.42); O (-1.14, 1.15, 7.96); Zn (0.00, 0.00, 4.53); Zn (-0.01, 2.24, 2.25); Zn (-0.04, 2.26, 6.82); O (1.17, 1.14, 1.16); O (1.16, 1.09, 5.69); Zn (2.33, 0.01, 6.81); O (3.42, 1.13, 7.95); Zn (4.54, 2.27, 6.83); O (5.69, 1.15, 1.13); O (5.71, 1.15, 5.67); Zn (6.82, 0.02, 2.31); Zn (6.84, 2.28, 0.02); Zn (6.82, 2.26, 4.56); O (7.94, 1.12, 3.45)

Relaxed (Å):
O -13.51 0.81 0.70
O -10.26 1.17 6.27
Zn -12.24 1.29 1.85
Zn -8.78 1.37 7.17
Zn -10.61 1.48 4.59
O -10.96 1.81 2.91
O -7.38 1.61 8.18
Zn -5.87 0.73 8.27
O -4.38 -0.17 8.41
Zn -2.72 0.37 8.40
O 3.34 0.84 4.15
O -1.04 0.85 8.47
Zn 1.43 0.56 4.11
Zn 4.80 1.03 3.21
Zn 0.21 0.77 7.26
O 6.43 1.27 2.57
O 1.51 0.73 6.07
Zn 3.38 1.01 6.13
O 4.83 1.30 7.15
Zn 6.39 1.48 6.38
O 7.01 1.76 -0.79
O 7.93 1.65 5.55
Zn 7.36 1.59 0.95
Zn 8.24 2.01 -2.07
Zn 7.97 1.57 3.77
O 9.00 1.70 2.13

* * *

Cross cut from silicon carbide, C4H16Si6, heated, 1.5 ps at each temperature:

| temperature (K) | bonds left from before heating | pieces | outcome |
| --- | --- | --- | --- |
| 300 | 100% | 1 | holds its shape |
| 700 | 100% | 1 | holds its shape |
| 1100 | 100% | 1 | holds its shape |
| 1600 | 100% | 1 | holds its shape |
| 2200 | 100% | 1 | holds its shape |

Relaxed (Å):
Si (-2.17, 2.18, -0.00); C (-1.07, 1.11, -1.07); C (-1.06, 3.26, 1.06); Si (0.01, 0.01, -0.00); Si (-0.00, 2.18, -2.18); Si (0.01, 2.19, 2.17); Si (0.01, 4.36, -0.01); C (1.07, 1.11, 1.07); C (1.08, 3.25, -1.08); Si (2.18, 2.18, -0.01); H (-3.05, 3.02, -0.85); H (-3.03, 1.34, 0.85); H (-1.70, 0.48, -1.70); H (-1.69, 3.90, 1.69); H (0.86, -0.85, -0.85); H (-0.84, -0.87, 0.84); H (0.84, 1.33, -3.06); H (-0.85, 3.03, -3.04); H (0.86, 3.04, 3.03); H (-0.84, 1.35, 3.04); H (0.86, 5.22, 0.84); H (-0.83, 5.23, -0.86); H (1.70, 0.48, 1.70); H (1.71, 3.88, -1.71); H (3.05, 3.03, 0.84); H (3.05, 1.32, -0.85)

* * *

Tree cut from magnesium oxide, Mg14O14, heated, 1.5 ps at each temperature:

temperature (K)  bonds left from before heating  pieces  outcome
300              94%                             1       bends but holds
700              83%                             1       rearranges
1100             83%                             1       rearranges
1600             79%                             1       rearranges
2200             81%                             1       rearranges

Relaxed (Å):
O -1.89 -2.90 2.52
Mg -1.92 -2.62 4.43
O -2.22 -2.28 6.29
Mg -2.13 -1.91 8.14
O -1.67 0.92 1.88
Mg -1.82 -0.98 2.23
O -1.79 -0.62 4.18
Mg -2.52 -0.28 5.97
O -2.58 -0.02 7.99
Mg -1.85 0.41 9.80
Mg -1.57 1.34 3.83
O -1.97 1.63 5.68
Mg -1.39 1.54 7.44
Mg 0.01 -2.94 2.69
O 0.09 -2.79 4.61
Mg -0.05 -2.36 6.49
O -0.28 -2.13 8.40
Mg 0.20 0.70 1.87
O 0.40 -1.13 2.25
Mg 0.32 -0.72 4.32
O 0.92 -0.58 6.26
Mg 0.68 -0.47 8.44
O -0.30 1.13 8.93
O 0.48 1.33 3.66
Mg 2.70 0.12 6.64
O 2.68 -0.49 8.50
Mg 1.80 2.03 4.71
O 3.23 1.58 5.68